## Electron affinities of radicals, computed (isolated molecules, 298.15 K, ±0.5 kcal/mol)

radical: anion | electron affinity (kcal/mol)
[CH2]S(=O)(=O)C=COCC(=C)C: C=C(C)COC=CS([CH2-])(=O)=O | 51.1